## Tautomers, calculated (isolated molecules, 298.15 K, ±0.6 kcal/mol)

tautomer A                      tautomer B                      ΔH (A to B) (kcal/mol)  ΔG (A to B) (kcal/mol)  B at equilibrium (%)
O=C(O)C(=O)Cc1ccc(C(F)(F)F)cc1  O=C(O)C(O)=Cc1ccc(C(F)(F)F)cc1  -0.7                    -0.4                    65
O=C(O)C(=O)Cc1ccco1             O=C(O)C(O)=Cc1ccco1             -2.9                    -2.3                    98